# Bonds broken and formed (computed, gas phase, 298.15 K, bond dissociation enthalpies in kJ/mol, machine-learned potential, ±2 kJ/mol)

CC(C)C(O)(O)CC=O + Br (hydrogen bromide) -> CC(C)C(O)(O)CBr + C=O (formaldehyde); broken C-C in CC(C)C(O)(O)CC=O 358, Br-H in Br (hydrogen bromide) 365; formed C-Br in CC(C)C(O)(O)CBr 300, C-H in C=O (formaldehyde) 368; ΔH 723 - 668 = 55 kJ/mol

CC(C)C(O)(O)CCN + Br (hydrogen bromide) -> NCCC(O)(O)Br + CCC (propane); broken C-C in CC(C)C(O)(O)CCN 353, Br-H in Br (hydrogen bromide) 365; formed C-Br in NCCC(O)(O)Br 294, C-H in CCC (propane) 412; ΔH 718 - 706 = 12 kJ/mol